**Computed enthalpies of isomers (isolated molecules, 298.15 K)**

C10H21FN2 (±0.01 eV):

{"isomer": "CC[C@H]1[C@H](NN)CCCCC[C@H]1F", "relative_enthalpy_ev": 0.000}
{"isomer": "CC[C@@H]1[C@H](NN)CCCCC[C@H]1F", "relative_enthalpy_ev": 0.018}
{"isomer": "CC[C@H]1[C@H](F)CCCCC[C@@H]1NN", "relative_enthalpy_ev": 0.020}
{"isomer": "CC[C@H]1[C@@H](F)CCCCC[C@H]1NN", "relative_enthalpy_ev": 0.039}

C12H14ClNS (±0.03 eV):

{"isomer": "C=C[C@H](CCl)S/C=C/c1ccc(N)cc1", "relative_enthalpy_ev": 0.000}
{"isomer": "C=C[C@H](S/C=C\\CCl)c1ccc(N)cc1", "relative_enthalpy_ev": 0.117}
{"isomer": "C=C[C@H](CN)S/C=C/c1ccc(Cl)cc1", "relative_enthalpy_ev": 0.212}
{"isomer": "C=C[C@H](N/C=C/c1ccc(Cl)cc1)SC", "relative_enthalpy_ev": 0.251}
{"isomer": "C=C[C@H](N/C=C\\SC)c1ccc(Cl)cc1", "relative_enthalpy_ev": 0.323}

C7H5ClFNO2 (±0.02 eV):

{"isomer": "COC(=O)c1ccnc(Cl)c1F", "relative_enthalpy_ev": 0.000}
{"isomer": "O=C(O)N(Cl)c1ccc(F)cc1", "relative_enthalpy_ev": 0.376}
{"isomer": "O=[N+]([O-])c1ccc([C@H](F)Cl)cc1", "relative_enthalpy_ev": 2.433}